## Enthalpies of homolysis of CC1=CC2CCC1C2, computed (isolated molecules, 298.15 K, ±0.02 eV)

bond,radicals formed,enthalpy of homolysis (eV)
C-H,[CH2]C1=CC2CCC1C2 + [H],3.717
C-H,CC1=CC2C[CH]C1C2 + [H],4.303
C-H,CC1=CC2[CH]CC1C2 + [H],4.306
C-H,CC1=CC2[CH]C1CC2 + [H],4.579
C-C,[CH3] + [C]1=CC2CCC1C2,4.597
C-H,CC1=C[C]2CCC1C2 + [H],4.685
C-H,CC1=CC2CC[C]1C2 + [H],4.689
C-H,CC1=[C]C2CCC1C2 + [H],4.949